Enthalpies of isomers (calculated, gas phase, 298.15 K)

C6H10N2O4 (±0.2 kcal/mol)

| isomer | enthalpy above the lowest of these (kcal/mol) |
| --- | --- |
| CN(/C=C/CC(=O)O)C[N+](=O)[O-] | 0.0 |
| CN(/C=C\CC(=O)O)C[N+](=O)[O-] | 2.0 |

C8H17ClO2 (±0.5 kcal/mol)

| isomer | enthalpy above the lowest of these (kcal/mol) |
| --- | --- |
| COC(Cl)(CC(C)(C)C)OC | 7.1 |
| COC(CCl)(CC(C)C)OC | 13.2 |
| CO[C@@](O)(CCCl)C(C)(C)C | 0.0 |

C15H24N4O3 (±0.3 kcal/mol)

| isomer | enthalpy above the lowest of these (kcal/mol) |
| --- | --- |
| C[C@@H](Cc1n[nH]nc1C(=O)O)C(=O)[C@@]1(C(C)(C)C)CCCN1 | 0.0 |
| C[C@@H](Cc1n[nH]nc1C(=O)O)C(=O)[C@]1(C(C)(C)C)CCCN1 | 2.6 |